Bond lengths and angles, calculated (gas phase, atoms numbered as in the SMILES, hydrogens last)

**COc1cccnc1**

| bond | length (Å) |
| --- | --- |
| C1-O2 | 1.416 |
| O2-C3 | 1.356 |
| C3:C4 | 1.393 |
| C4:C5 | 1.381 |
| C5:C6 | 1.393 |
| C6:N7 | 1.330 |
| N7:C8 | 1.339 |
| C8:C3 | 1.393 |

| angle | value (degrees) |
| --- | --- |
| C1-O2-C3 | 116.8 |
| O2-C3-C4 | 116.5 |
| O2-C3-C8 | 124.9 |
| C4-C3-C8 | 118.6 |
| C3-C4-C5 | 118.5 |
| C4-C5-C6 | 119.0 |
| C5-C6-N7 | 123.0 |
| C6-N7-C8 | 118.1 |
| N7-C8-C3 | 122.9 |

**COc1cccnc1-c1cccs1**

| bond | length (Å) |
| --- | --- |
| C1-O2 | 1.416 |
| O2-C3 | 1.356 |
| C3:C4 | 1.388 |
| C4:C5 | 1.391 |
| C5:C6 | 1.384 |
| C6:N7 | 1.332 |
| N7:C8 | 1.337 |
| C8-C9 | 1.462 |
| C9:C10 | 1.376 |
| C10:C11 | 1.418 |
| C11:C12 | 1.367 |
| C12:S13 | 1.708 |
| C8:C3 | 1.412 |
| S13:C9 | 1.728 |

| angle | value (degrees) |
| --- | --- |
| C1-O2-C3 | 117.0 |
| O2-C3-C4 | 123.8 |
| O2-C3-C8 | 117.4 |
| C4-C3-C8 | 118.8 |
| C3-C4-C5 | 119.1 |
| C4-C5-C6 | 118.6 |
| C5-C6-N7 | 122.8 |
| C6-N7-C8 | 119.8 |
| N7-C8-C9 | 115.1 |
| N7-C8-C3 | 121.0 |
| C9-C8-C3 | 123.8 |
| C8-C9-C10 | 131.9 |
| C8-C9-S13 | 117.2 |
| C10-C9-S13 | 110.9 |